Calculated conformers (isolated molecules, atoms numbered as in the SMILES, hydrogens last, ±0.004 eV)

**C=C[C@H](S/C=C\[S@](C)=O)C(=O)O**

conformer	shape	ΔE (eV)
1	C1-C2-C3-S4 -106°; C2-C3-S4-C5 -152°; C3-S4-C5-C6 -75°; C5-C6-S7-C8 -174°; C2-C3-C10-O11 37°; hydrogen bond O12-H···O9 1.74 Å	0.000
2	C1-C2-C3-S4 -110°; C2-C3-S4-C5 -65°; C3-S4-C5-C6 179°; C5-C6-S7-C8 -105°; C2-C3-C10-O11 35°	0.031
3	C1-C2-C3-S4 -115°; C2-C3-S4-C5 173°; C3-S4-C5-C6 -168°; C5-C6-S7-C8 -103°; C2-C3-C10-O11 -146°	0.038
4	C1-C2-C3-S4 -14°; C2-C3-S4-C5 -65°; C3-S4-C5-C6 -176°; C5-C6-S7-C8 -104°; C2-C3-C10-O11 32°	0.048
5	C1-C2-C3-S4 -119°; C2-C3-S4-C5 70°; C3-S4-C5-C6 -169°; C5-C6-S7-C8 -107°; C2-C3-C10-O11 -117°	0.075

**C=C[C@H](S/C=C\[S@@](C)=O)C(=O)O**

conformer	shape	ΔE (eV)
1	C1-C2-C3-S4 119°; C2-C3-S4-C5 -58°; C3-S4-C5-C6 168°; C5-C6-S7-C8 111°; C2-C3-C10-O11 49°	0.000
2	C1-C2-C3-S4 -110°; C2-C3-S4-C5 -59°; C3-S4-C5-C6 159°; C5-C6-S7-C8 104°; C2-C3-C10-O11 38°	0.007
3	C1-C2-C3-S4 -115°; C2-C3-S4-C5 179°; C3-S4-C5-C6 168°; C5-C6-S7-C8 106°; C2-C3-C10-O11 -143°	0.030
4	C1-C2-C3-S4 -115°; C2-C3-S4-C5 178°; C3-S4-C5-C6 173°; C5-C6-S7-C8 107°; C2-C3-C10-O11 -143°	0.031
5	C1-C2-C3-S4 -116°; C2-C3-S4-C5 69°; C3-S4-C5-C6 159°; C5-C6-S7-C8 100°; C2-C3-C10-O11 61°	0.051

**C=C[C@H](S/C=C/[S@](C)=O)C(F)(F)F**

conformer	shape	ΔE (eV)
1	C1-C2-C3-S4 -112°; C2-C3-S4-C5 68°; C3-S4-C5-C6 166°; C5-C6-S7-C8 119°; C2-C3-C10-F11 62°	0.000
2	C1-C2-C3-S4 -111°; C2-C3-S4-C5 69°; C3-S4-C5-C6 -165°; C5-C6-S7-C8 115°; C2-C3-C10-F11 -177°	0.002
3	C1-C2-C3-S4 -117°; C2-C3-S4-C5 158°; C3-S4-C5-C6 162°; C5-C6-S7-C8 117°; C2-C3-C10-F11 -62°	0.015
4	C1-C2-C3-S4 -110°; C2-C3-S4-C5 -46°; C3-S4-C5-C6 154°; C5-C6-S7-C8 120°; C2-C3-C10-F11 -57°	0.038
5	C1-C2-C3-S4 111°; C2-C3-S4-C5 153°; C3-S4-C5-C6 163°; C5-C6-S7-C8 116°; C2-C3-C10-F11 -57°	0.050

**C=C[C@H](S/C=C/[S@@](C)=O)C(F)(F)F**

conformer	shape	ΔE (eV)
1	C1-C2-C3-S4 -113°; C2-C3-S4-C5 65°; C3-S4-C5-C6 164°; C5-C6-S7-C8 -114°; C2-C3-C10-F11 61°	0.000
2	C1-C2-C3-S4 112°; C2-C3-S4-C5 -53°; C3-S4-C5-C6 -169°; C5-C6-S7-C8 -117°; C2-C3-C10-F11 66°	0.020
3	C1-C2-C3-S4 -119°; C2-C3-S4-C5 158°; C3-S4-C5-C6 161°; C5-C6-S7-C8 -117°; C2-C3-C10-F11 -62°	0.020
4	C1-C2-C3-S4 -105°; C2-C3-S4-C5 -52°; C3-S4-C5-C6 -157°; C5-C6-S7-C8 -117°; C2-C3-C10-F11 -176°	0.037

**C=C[C@H](S/C=C\[S@](C)=O)C(F)(F)F**

conformer	shape	ΔE (eV)
1	C1-C2-C3-S4 -120°; C2-C3-S4-C5 158°; C3-S4-C5-C6 -178°; C5-C6-S7-C8 -103°; C2-C3-C10-F11 178°	0.000
2	C1-C2-C3-S4 -116°; C2-C3-S4-C5 68°; C3-S4-C5-C6 -164°; C5-C6-S7-C8 -108°; C2-C3-C10-F11 -177°	0.002
3	C1-C2-C3-S4 -107°; C2-C3-S4-C5 161°; C3-S4-C5-C6 -83°; C5-C6-S7-C8 -175°; C2-C3-C10-F11 177°	0.003
4	C1-C2-C3-S4 110°; C2-C3-S4-C5 150°; C3-S4-C5-C6 -172°; C5-C6-S7-C8 -110°; C2-C3-C10-F11 -176°	0.033
5	C1-C2-C3-S4 5°; C2-C3-S4-C5 75°; C3-S4-C5-C6 -150°; C5-C6-S7-C8 -109°; C2-C3-C10-F11 -51°	0.035

**C=C[C@H](S/C=C/[S@@](C)=O)C1CC1**

conformer	shape	ΔE (eV)
1	C1-C2-C3-S4 -114°; C2-C3-S4-C5 59°; C3-S4-C5-C6 169°; C5-C6-S7-C8 -114°; C2-C3-C10-C11 -87°	0.000
2	C1-C2-C3-S4 -112°; C2-C3-S4-C5 62°; C3-S4-C5-C6 170°; C5-C6-S7-C8 -115°; C2-C3-C10-C11 -87°	0.000
3	C1-C2-C3-S4 122°; C2-C3-S4-C5 -63°; C3-S4-C5-C6 -168°; C5-C6-S7-C8 -119°; C2-C3-C10-C11 -84°	0.022
4	C1-C2-C3-S4 -114°; C2-C3-S4-C5 65°; C3-S4-C5-C6 168°; C5-C6-S7-C8 -115°; C2-C3-C10-C11 40°	0.030
5	C1-C2-C3-S4 -113°; C2-C3-S4-C5 72°; C3-S4-C5-C6 -177°; C5-C6-S7-C8 -116°; C2-C3-C10-C11 90°	0.081